Enthalpies of isomers, calculated (gas phase, 298.15 K)

**C11H13NO3 (±1 kJ/mol)**

isomer: enthalpy above the lowest of these (kJ/mol)
CC(C)[C@@H]1C(=O)NC(=O)[C@@H]1c1ccco1: 5.6
CC(C)[C@@H]1C(=O)NC(=O)[C@H]1c1ccco1: 0.0

**C14H19N3S (±1.2 kJ/mol)**

C(=C/[C@@H]1CCCC[C@@H]2CCS[C@@H]21)/c1cncnn1: 8.3
C(=C\[C@@H]1CCCC[C@@H]2CCS[C@@H]21)/c1cncnn1: 5.1
C(=C/[C@@H]1CCCC[C@@H]2CCS[C@H]21)/c1cncnn1: 1.6
C(=C/[C@@H]1CCCC[C@H]2CCS[C@H]21)/c1cncnn1: 0.0

**C5H8N4O (±1.9 kJ/mol)**

OCC/C=C/n1ncnn1: 143.0
C=C(CCO)c1nn[nH]n1: 118.7
CCN(O)c1ncncn1: 77.4
CN(CO)c1nccnn1: 70.3
CC(=O)NCn1ccnn1: 0.0

**C7H7F3O3 (±2 kJ/mol)**

C=CCC(=O)C(=O)COC(F)(F)F: 31.3
O=C(OC(F)(F)F)C(=O)C1CCC1: 0.0

**C12H18O (±1 kJ/mol)**

C=CC/C=C\O[C@@H](C=C)C1CCC1: 0.9
C=CC/C=C/O[C@@H](C=C)C1CCC1: 0.0

**C11H11FN2O3 (±1.1 kJ/mol)**

C#C[C@@H]1CC[C@@H]1N[C@H](c1cc(F)co1)[N+](=O)[O-]: 4.2
C#C[C@@H]1CC[C@@H]1N[C@@H](c1cc(F)co1)[N+](=O)[O-]: 2.3
C#C[C@@H]1CC[C@H]1N[C@H](c1cc(F)co1)[N+](=O)[O-]: 0.6
C#C[C@@H]1CC[C@H]1N[C@@H](c1cc(F)co1)[N+](=O)[O-]: 0.0

**C13H20N4O2S (±1.3 kJ/mol)**

O=S(=O)(Nc1ccncn1)[C@@H]1CCCC[C@@H]2CCN[C@@H]21: 11.7
O=S(=O)(Nc1ccncn1)[C@@H]1CCCC[C@H]2CCN[C@@H]21: 9.7
O=S(=O)(Nc1ccncn1)[C@@H]1CCCC[C@@H]2CCN[C@H]21: 6.2
O=S(=O)(Nc1ccncn1)[C@@H]1CCCC[C@H]2CCN[C@H]21: 0.0

**C18H23N3OS (±1.4 kJ/mol)**

CS[C@@]1(CC[C@H]2CCCc3nccnc32)Cc2cocc2CN1: 0.1
CS[C@@]1(CC[C@@H]2CCCc3nccnc32)Cc2cocc2CN1: 0.0